Electron affinities of radicals (calculated, gas phase, 298.15 K, from a machine-learned potential, ±0.02 eV)

radical                anion                   electron affinity (eV)
COc1cc([O])ccc1C(=O)O  COc1cc([O-])ccc1C(=O)O  3.081
COc1cc(O)ccc1C([O])=O  COc1cc(O)ccc1C(=O)[O-]  3.422
O=C([CH]Cl)C1CO1       O=C([CH-]Cl)C1CO1       2.264
O=C(CCl)[C]1CO1        O=C(CCl)[C-]1CO1        1.844